**Reaction thermochemistry (computed, isolated molecules, 298.15 K, ±3 kJ/mol)**

reaction: reaction enthalpy (kJ/mol)
CCc1ccc(SC)s1 + ClCl → CCc1cc(Cl)c(SC)s1 + Cl: -118.3
CCc1ccc(SC)s1 + OO → CCc1ccc(S(C)=O)s1 + O: -205.3
CC(=O)NC1CCC(=O)C(C2CC2)C1 + [H][H] → CC(=O)NC1CCC(O)C(C2CC2)C1: -58.3
CC(=O)NC1CCC(=O)C(C2CC2)C1 + ClCl → CC(=O)NC1CC(Cl)C(=O)C(C2CC2)C1 + Cl: -113.9
CCNC(=O)C(N)S(C)(=O)=O + C → CC + CNC(=O)C(N)S(C)(=O)=O: 19.6
CCNC(=O)C(N)S(C)(=O)=O + ClCl → CC(Cl)NC(=O)C(N)S(C)(=O)=O + Cl: -130.0
CS(=O)(=O)CF + ClCl → O=S(=O)(CF)CCl + Cl: -94.0
CS(=O)(=O)CF + ClCl → CS(=O)(=O)C(F)Cl + Cl: -111.8
N#Cc1ccc(C2CC2)cc1 + ClCl → N#Cc1ccc(C2CC2)cc1Cl + Cl: -115.3
N#Cc1ccc(C2CC2)cc1 + [H][H] → CC(C)c1ccc(C#N)cc1: -152.3
C#Cc1cccc2cc[nH]c12 + [H][H] → C=Cc1cccc2cc[nH]c12: -161.6
C#Cc1cccc2cc[nH]c12 + O[N+](=O)[O-] → C#Cc1ccc([N+](=O)[O-])c2cc[nH]c12 + O: -128.6
CNc1cccc(OCC(F)(F)F)c1 + O[N+](=O)[O-] → CNc1cccc(OCC(F)(F)F)c1[N+](=O)[O-] + O: -106.7
CNc1cccc(OCC(F)(F)F)c1 + ClCl → FC(F)(F)COc1cccc(NCCl)c1 + Cl: -127.7
CC(=O)NCS(N)(=O)=O + ClCl → NS(=O)(=O)CNC(=O)CCl + Cl: -107.1
CC(=O)NCS(N)(=O)=O + ClCl → CC(=O)NC(Cl)S(N)(=O)=O + Cl: -102.7